# Calculated geometry and vibrations (isolated molecules, Å, at the energy minimum)

## O=CCC(O)(O)[N+](=O)[O-], C3H5NO5

14
C3H5NO5
O -1.2050 1.4385 -1.3800
C -1.0014 0.2527 -1.5200
C 0.2120 -0.4445 -0.9553
C 0.5972 0.0495 0.4226
O 0.6726 1.4083 0.5531
O 1.7471 -0.5521 0.8208
N -0.5229 -0.4173 1.4287
O -1.6350 -0.6453 0.9795
O -0.1972 -0.4747 2.5983
H -1.6915 -0.3623 -2.1119
H 1.0606 -0.2306 -1.6084
H 0.0619 -1.5204 -0.9330
H 0.0050 1.8024 -0.0366
H 1.8967 -0.3042 1.7422

Frequencies (harmonic, cm-1): 58, 98, 115, 227, 267, 290, 343, 365, 404, 440, 543, 630, 668, 699, 751, 842, 880, 904, 992, 1076, 1149, 1218, 1256, 1358, 1379, 1398, 1426, 1457, 1527, 1618, 1764, 3011, 3068, 3145, 3583, 3766
Zero-point energy: 255.5 kJ/mol
Entropy at 298.15 K (vibrations below 60 cm^-1 counted as 60): 385.6 J/(mol K)
Rotational constants (GHz): 2.544, 1.503, 1.242

## Cc1cc(CN[C@H]2CCCC[C@@H]3COCO[C@@H]32)nc(N(C)C)n1, C17H28N4O2

51
C17H28N4O2
C -5.0933 0.6271 0.2967
C -3.6916 0.9097 -0.1488
C -3.0487 0.1123 -1.0937
C -1.7732 0.5000 -1.4797
C -0.9832 -0.2511 -2.5293
N 0.4317 -0.4104 -2.2241
C 0.6852 -1.1303 -0.9726
C 0.4181 -2.6281 -1.1217
C -0.0672 -3.2665 0.1799
C 0.9784 -3.4131 1.2836
C 1.7853 -2.1560 1.6085
C 2.7320 -1.7696 0.4686
C 4.0368 -1.1470 0.9545
O 3.8392 0.1733 1.4352
C 3.3174 0.9603 0.4067
O 2.0598 0.5167 -0.0115
C 2.1099 -0.8106 -0.5479
N -1.1685 1.5639 -0.9596
C -1.8418 2.2310 -0.0060
N -1.1774 3.2436 0.6073
C 0.1520 3.6005 0.1586
C -1.8642 4.2001 1.4458
N -3.0982 1.9658 0.4007
H -5.1618 0.7073 1.3793
H -5.7696 1.3669 -0.1318
H -5.4177 -0.3624 -0.0171
H -3.5275 -0.7586 -1.5167
H -1.4430 -1.2249 -2.6958
H -1.0588 0.2988 -3.4694
H 0.8043 0.5258 -2.1016
H 0.0383 -0.7508 -0.1692
H 1.3043 -3.1369 -1.5097
H -0.3549 -2.7634 -1.8779
H -0.4747 -4.2563 -0.0358
H -0.9009 -2.6654 0.5552
H 0.4750 -3.7623 2.1873
H 1.6833 -4.2017 1.0019
H 1.1281 -1.3187 1.8518
H 2.3761 -2.3502 2.5064
H 3.0131 -2.6814 -0.0678
H 4.4617 -1.7188 1.7767
H 4.7641 -1.1209 0.1320
H 4.0135 0.9550 -0.4465
H 3.1898 1.9656 0.7965
H 2.7435 -0.7963 -1.4468
H 0.6258 4.1863 0.9443
H 0.7331 2.7030 -0.0304
H 0.1266 4.1980 -0.7573
H -1.2518 4.4193 2.3199
H -2.8129 3.7857 1.7631
H -2.0456 5.1357 0.9081

Frequencies (harmonic, cm-1): 13, 18, 34, 56, 61, 67, 87, 100, 126, 137, 143, 148, 164, 193, 212, 232, 236, 254, 268, 283, 319, 325, 341, 375, 391, 400, 436, 450, 460, 503, 512, 540, 548, 562, 569, 586, 628, 638, 707, 772, 802, 806, 817, 819, 850, 860, 874, 903, 922, 937, 964, 974, 978, 992, 993, 1010, 1017, 1024, 1057, 1060, 1072, 1081, 1093, 1096, 1104, 1125, 1135, 1152, 1158, 1165, 1177, 1183, 1186, 1202, 1213, 1234, 1252, 1259, 1275, 1283, 1288, 1291, 1306, 1311, 1325, 1340, 1342, 1349, 1362, 1370, 1387, 1391, 1396, 1400, 1405, 1416, 1420, 1426, 1441, 1443, 1455, 1472, 1477, 1486, 1490, 1493, 1495, 1495, 1500, 1500, 1506, 1507, 1513, 1519, 1521, 1530, 1584, 1617, 1626, 2946, 2965, 2975, 2980, 3008, 3012, 3012, 3017, 3026, 3034, 3039, 3047, 3048, 3063, 3069, 3080, 3082, 3088, 3094, 3099, 3108, 3120, 3137, 3143, 3154, 3182, 3201, 3497
Zero-point energy: 1180.8 kJ/mol
Entropy at 298.15 K (vibrations below 60 cm^-1 counted as 60): 656.0 J/(mol K)
Rotational constants (GHz): 0.362, 0.185, 0.149

## CO[C@H]1CCC[C@@H]([N+](=O)[O-])N1C=O, C7H12N2O4

25
C7H12N2O4
C -0.2012 0.0955 -2.6378
O -0.4733 0.7472 -1.4034
C 0.6285 0.7828 -0.5372
C 0.3289 1.8099 0.5368
C -0.8401 1.3582 1.4026
C -0.5314 0.0044 2.0285
C -0.1096 -1.0206 0.9950
N -1.3307 -1.5718 0.2163
O -1.0662 -2.2957 -0.7282
O -2.4479 -1.3041 0.6158
N 0.8558 -0.5259 0.0771
C 1.8359 -1.3605 -0.4033
O 2.6376 -1.0623 -1.2557
H 0.0493 -0.9540 -2.4859
H -1.1091 0.1652 -3.2280
H 0.6199 0.5917 -3.1580
H 1.5449 1.0125 -1.0822
H 1.2255 1.9383 1.1465
H 0.1118 2.7577 0.0482
H -1.7416 1.2869 0.7956
H -1.0312 2.0865 2.1895
H -1.3797 -0.3798 2.5881
H 0.3114 0.0996 2.7168
H 0.2812 -1.9225 1.4651
H 1.8314 -2.3393 0.0976

Frequencies (harmonic, cm-1): 62, 74, 98, 113, 154, 190, 214, 226, 267, 290, 338, 353, 404, 424, 445, 516, 583, 612, 644, 690, 790, 825, 851, 884, 901, 956, 971, 1021, 1024, 1076, 1098, 1126, 1138, 1184, 1190, 1220, 1243, 1248, 1293, 1330, 1333, 1361, 1381, 1394, 1395, 1403, 1408, 1441, 1461, 1476, 1487, 1489, 1500, 1506, 1513, 1620, 1770, 2996, 3031, 3050, 3051, 3068, 3082, 3092, 3109, 3113, 3121, 3135, 3157
Zero-point energy: 538.4 kJ/mol
Entropy at 298.15 K (vibrations below 60 cm^-1 counted as 60): 454.2 J/(mol K)
Rotational constants (GHz): 1.002, 0.818, 0.704

## O=C(Cc1ccncc1)[C@H](O)[N+](=O)[O-], C8H8N2O4

22
C8H8N2O4
O 0.5120 1.0144 -2.5204
C 0.0202 0.3357 -1.6517
C -0.9421 0.8573 -0.6170
C -0.3289 0.7634 0.7591
C -0.6914 -0.2379 1.6531
C -0.0691 -0.2839 2.8961
N 0.8706 0.5781 3.2896
C 1.2136 1.5334 2.4219
C 0.6511 1.6671 1.1586
C 0.4342 -1.1505 -1.6079
O 1.4705 -1.4038 -2.4386
N -0.8260 -1.9293 -2.0316
O -1.6306 -2.1593 -1.1381
O -0.9451 -2.2148 -3.2018
H -1.8569 0.2661 -0.6533
H -1.1673 1.8892 -0.8771
H -1.4400 -0.9717 1.3874
H -0.3385 -1.0515 3.6097
H 1.9767 2.2254 2.7532
H 0.9722 2.4643 0.5014
H 0.6265 -1.4991 -0.5970
H 1.4887 -0.6925 -3.0958

Frequencies (harmonic, cm-1): 26, 39, 45, 75, 93, 162, 209, 292, 305, 330, 382, 386, 447, 488, 506, 516, 620, 649, 672, 678, 755, 782, 818, 841, 890, 893, 909, 959, 985, 1007, 1009, 1094, 1100, 1122, 1190, 1219, 1233, 1244, 1271, 1297, 1319, 1355, 1373, 1388, 1446, 1454, 1472, 1531, 1613, 1631, 1644, 1780, 3073, 3137, 3137, 3176, 3178, 3192, 3198, 3703
Zero-point energy: 426.7 kJ/mol
Entropy at 298.15 K (vibrations below 60 cm^-1 counted as 60): 466.7 J/(mol K)
Rotational constants (GHz): 1.334, 0.435, 0.383

## CCOc1ncncn1, C5H7N3O

16
C5H7N3O
C 0.8259 -1.0839 -2.6102
C 0.7276 -0.9133 -1.1167
O -0.1932 0.1686 -0.8847
C -0.4254 0.5051 0.3726
N -1.2871 1.5156 0.5268
C -1.5046 1.8435 1.7895
N -0.9579 1.2715 2.8685
C -0.1254 0.2814 2.5741
N 0.1864 -0.1542 1.3540
H 1.1973 -0.1752 -3.0782
H -0.1475 -1.3202 -3.0340
H 1.5114 -1.8984 -2.8378
H 0.3498 -1.8086 -0.6260
H 1.6866 -0.6628 -0.6670
H -2.1956 2.6571 1.9667
H 0.3516 -0.2261 3.4022

Frequencies (harmonic, cm-1): 67, 116, 172, 196, 263, 349, 374, 486, 569, 652, 703, 819, 843, 861, 970, 991, 1008, 1047, 1088, 1140, 1172, 1188, 1199, 1308, 1311, 1384, 1406, 1426, 1429, 1493, 1495, 1507, 1531, 1594, 1621, 3055, 3069, 3114, 3136, 3146, 3190, 3194
Zero-point energy: 333.1 kJ/mol
Entropy at 298.15 K (vibrations below 60 cm^-1 counted as 60): 368.6 J/(mol K)
Rotational constants (GHz): 5.415, 0.997, 0.851

## NC(=O)CNC(=O)CCl, C4H7ClN2O2

16
C4H7ClN2O2
N -0.8037 1.0521 1.8493
C -1.6647 0.9757 0.8103
O -2.5315 1.7963 0.5783
C -1.4742 -0.2571 -0.0711
N -0.2165 -0.2454 -0.7949
C 0.9235 -0.6614 -0.2283
O 1.0084 -1.0400 0.9340
C 2.1849 -0.6716 -1.0687
Cl 1.9983 -0.1026 -2.7446
H -0.8411 1.8631 2.4387
H -0.0815 0.3581 1.9636
H -1.5032 -1.1558 0.5444
H -2.2895 -0.2743 -0.7862
H -0.1869 0.0937 -1.7410
H 2.9212 -0.0398 -0.5828
H 2.5564 -1.6909 -1.1009

Frequencies (harmonic, cm-1): 42, 44, 94, 144, 177, 254, 300, 391, 406, 448, 512, 536, 601, 622, 679, 768, 786, 880, 903, 942, 1027, 1114, 1146, 1206, 1267, 1288, 1319, 1357, 1411, 1461, 1474, 1583, 1631, 1721, 1772, 3077, 3110, 3163, 3173, 3540, 3630, 3709
Zero-point energy: 321.3 kJ/mol
Entropy at 298.15 K (vibrations below 60 cm^-1 counted as 60): 410.5 J/(mol K)
Rotational constants (GHz): 2.635, 0.693, 0.605